Electron affinities of radicals, calculated (isolated molecules, 298.15 K, ±3 kJ/mol)

| radical | anion | electron affinity (kJ/mol) |
| --- | --- | --- |
| [CH2]S(=O)(=O)c1ccc2ccc(C#N)cc2n1 | [CH2-]S(=O)(=O)c1ccc2ccc(C#N)cc2n1 | 270.2 |